# Enthalpies of isomers (calculated, gas phase, 298.15 K)

## C8H11NO2 (±0.9 kJ/mol)

{"isomer": "COC(=O)/N=C/C=C/C1CC1", "enthalpy_above_the_lowest_of_these_kj_per_mol": 0}
{"isomer": "COC(=O)/N=C/C=C\\C1CC1", "enthalpy_above_the_lowest_of_these_kj_per_mol": 8}
{"isomer": "COC(=O)/N=C\\C=C\\C1CC1", "enthalpy_above_the_lowest_of_these_kj_per_mol": 14}
{"isomer": "COC(=O)/N=C\\C=C/C1CC1", "enthalpy_above_the_lowest_of_these_kj_per_mol": 16}

## C12H14O4 (±3 kJ/mol)

{"isomer": "COc1ccc([C@@H]2COC(=O)[C@H]2CO)cc1", "enthalpy_above_the_lowest_of_these_kj_per_mol": 0}
{"isomer": "O=C1OC[C@@H](Oc2ccccc2)[C@@H]1CCO", "enthalpy_above_the_lowest_of_these_kj_per_mol": 3}
{"isomer": "COc1ccc([C@@H]2C(=O)OC[C@H]2CO)cc1", "enthalpy_above_the_lowest_of_these_kj_per_mol": 10}
{"isomer": "O=C1OC[C@@H](CCO)[C@@H]1Oc1ccccc1", "enthalpy_above_the_lowest_of_these_kj_per_mol": 13}
{"isomer": "COc1ccc([C@@H]2COC(=O)[C@H]2OC)cc1", "enthalpy_above_the_lowest_of_these_kj_per_mol": 58}

## C7H9NO2 (±1.9 kJ/mol)

{"isomer": "CC(=O)Cc1ccc(N)o1", "enthalpy_above_the_lowest_of_these_kj_per_mol": 0}
{"isomer": "C=C/C=N/C(=O)CC(C)=O", "enthalpy_above_the_lowest_of_these_kj_per_mol": 38}
{"isomer": "CC[C@@H](O)/C=C/C(=O)C#N", "enthalpy_above_the_lowest_of_these_kj_per_mol": 68}
{"isomer": "C=C[C@@H]1NC(=O)[C@H]1[C@H]1CO1", "enthalpy_above_the_lowest_of_these_kj_per_mol": 155}
{"isomer": "N#CC/C=C\\OC[C@@H]1CO1", "enthalpy_above_the_lowest_of_these_kj_per_mol": 199}

## C11H25BN2O4 (±1.2 kJ/mol)

{"isomer": "CC(C)(C)[C@@H]1C[C@](B(O)O)([C@@H](CCO)NCO)N1", "enthalpy_above_the_lowest_of_these_kj_per_mol": 0}
{"isomer": "CC(C)(C)[C@@H]1C[C@](B(O)O)([C@H](CCO)NCO)N1", "enthalpy_above_the_lowest_of_these_kj_per_mol": 8}
{"isomer": "CC(C)(C)[C@@H]1C[C@@](B(O)O)([C@@H](CCO)NCO)N1", "enthalpy_above_the_lowest_of_these_kj_per_mol": 15}
{"isomer": "CC(C)(C)[C@@H]1C[C@@](B(O)O)([C@H](CCO)NCO)N1", "enthalpy_above_the_lowest_of_these_kj_per_mol": 15}

## C16H24N2O2 (±1.3 kJ/mol)

{"isomer": "CO[C@@]12CCCC[C@H]1NCN([C@H](O)c1ccccc1)C2", "enthalpy_above_the_lowest_of_these_kj_per_mol": 0}
{"isomer": "CO[C@@]12CCCC[C@H]1NCN([C@@H](O)c1ccccc1)C2", "enthalpy_above_the_lowest_of_these_kj_per_mol": 30}
{"isomer": "CO[C@@]12CCCC[C@@H]1NCN([C@@H](O)c1ccccc1)C2", "enthalpy_above_the_lowest_of_these_kj_per_mol": 38}
{"isomer": "CO[C@@]12CCCC[C@@H]1NCN([C@H](O)c1ccccc1)C2", "enthalpy_above_the_lowest_of_these_kj_per_mol": 40}

## C9H10OS (±0.9 kJ/mol)

{"isomer": "C=C(/C=C/c1ccco1)SC", "enthalpy_above_the_lowest_of_these_kj_per_mol": 0}
{"isomer": "C=C(/C=C\\c1ccco1)SC", "enthalpy_above_the_lowest_of_these_kj_per_mol": 18}